Computed positions (Å), relaxed molecules. Atoms in the order of the SMILES, hydrogens last

S[C@H]1CCC=C[C@@H]1CCl

Positions:
S1 2.209 0.242 1.596
C2 0.938 0.257 0.298
C3 1.235 -0.748 -0.807
C4 0.279 -0.559 -1.979
C5 -1.141 -0.435 -1.512
C6 -1.470 -0.180 -0.246
C7 -0.470 0.043 0.858
C8 -0.920 1.163 1.782
Cl9 -1.057 2.729 0.924
H10 2.096 -1.061 1.886
H11 0.998 1.268 -0.113
H12 2.270 -0.645 -1.130
H13 1.120 -1.757 -0.400
H14 0.553 0.336 -2.545
H15 0.368 -1.397 -2.673
H16 -1.927 -0.556 -2.247
H17 -2.516 -0.108 0.031
H18 -0.445 -0.854 1.493
H19 -1.906 0.952 2.189
H20 -0.212 1.311 2.590

Double bond: C5=C6

Angles: S1–C2–C3 112°, S1–C2–C7 112°, C3–C2–C7 111°, C2–C3–C4 111°, C3–C4–C5 111°, C4–C5–C6 123°, C5–C6–C7 124°, C2–C7–C6 111°, C2–C7–C8 113°, C6–C7–C8 111°, C7–C8–Cl9 112°

C=CC[SiH2]CC

Positions:
C1 -1.852 -0.893 -1.371
C2 -0.560 -0.817 -1.694
C3 0.303 0.386 -1.491
Si4 1.532 0.123 -0.090
C5 0.643 -0.240 1.513
C6 -0.319 0.874 1.935
H7 -2.414 -1.804 -1.513
H8 -2.379 -0.040 -0.963
H9 -0.073 -1.697 -2.101
H10 0.869 0.612 -2.397
H11 -0.311 1.261 -1.264
H12 2.357 1.343 0.060
H13 2.424 -1.004 -0.444
H14 0.099 -1.181 1.400
H15 1.390 -0.408 2.292
H16 0.199 1.826 2.044
H17 -0.799 0.647 2.887
H18 -1.110 1.010 1.196

Double bond: C1=C2

Angles: C1–C2–C3 125°, C2–C3–Si4 111°, C3–Si4–C5 111°, Si4–C5–C6 113°

C=CBCc1cccs1

Positions:
C1 2.428 -1.743 -1.182
C2 1.866 -1.112 -0.139
B3 0.416 -1.420 0.284
C4 -0.258 -0.729 1.524
C5 -0.755 0.492 0.797
C6 -1.793 0.577 -0.096
C7 -1.924 1.866 -0.679
C8 -0.974 2.739 -0.234
S9 0.077 1.996 0.895
H10 3.458 -1.589 -1.476
H11 1.851 -2.446 -1.771
H12 2.482 -0.412 0.420
H13 -0.235 -2.151 -0.402
H14 -1.097 -1.271 1.954
H15 0.434 -0.445 2.316
H16 -2.441 -0.259 -0.317
H17 -2.689 2.133 -1.391
H18 -0.843 3.774 -0.501

Double bond: C1=C2
Aromatic bonds: C5:C6, C5:S9, C6:C7, C7:C8, C8:S9

Angles: C1–C2–B3 121°, C2–B3–C4 122°, B3–C4–C5 97°, C4–C5–C6 128°, C4–C5–S9 121°, C6–C5–S9 110°, C5–C6–C7 113°, C6–C7–C8 112°, C7–C8–S9 111°, C5–S9–C8 93°

Fc1ccc(/C=C\C=C/[SiH3])cc1

Positions:
F1 -5.027 -0.154 0.779
C2 -3.781 -0.148 0.277
C3 -3.493 -0.964 -0.802
C4 -2.205 -0.944 -1.318
C5 -1.208 -0.137 -0.759
C6 0.134 -0.152 -1.355
C7 1.320 -0.079 -0.720
C8 1.523 -0.069 0.718
C9 2.707 0.118 1.336
Si10 4.364 0.465 0.569
C11 -1.550 0.689 0.317
C12 -2.836 0.686 0.844
H13 -4.264 -1.591 -1.222
H14 -1.962 -1.574 -2.164
H15 0.157 -0.254 -2.435
H16 2.212 -0.073 -1.335
H17 0.645 -0.260 1.328
H18 2.690 0.066 2.421
H19 4.412 0.076 -0.853
H20 5.395 -0.292 1.306
H21 4.690 1.902 0.670
H22 -0.813 1.364 0.728
H23 -3.111 1.327 1.668

Double bonds: C6=C7, C8=C9
Aromatic bonds: C2:C3, C2:C12, C3:C4, C4:C5, C5:C11, C11:C12

Angles: F1–C2–C3 119°, F1–C2–C12 119°, C3–C2–C12 122°, C2–C3–C4 118°, C3–C4–C5 121°, C4–C5–C6 119°, C4–C5–C11 118°, C6–C5–C11 123°, C5–C6–C7 128°, C6–C7–C8 126°, C7–C8–C9 125°, C8–C9–Si10 128°, C5–C11–C12 121°, C2–C12–C11 119°

C6=C7 Z: C5 and C8 on the same side
C8=C9 Z: C7 and Si10 on the same side